# Electron affinities of radicals (calculated, gas phase, 298.15 K, machine-learned potential, ±0.03 eV)

| radical | anion | electron affinity (eV) |
| --- | --- | --- |
| CCO[CH]C(=O)c1ccc(F)c(NC(=O)c2nn[nH]n2)n1 | CCO[CH-]C(=O)c1ccc(F)c(NC(=O)c2nn[nH]n2)n1 | 1.904 |
| CCOCC(=O)c1ccc(F)c([N]C(=O)c2nn[nH]n2)n1 | CCOCC(=O)c1ccc(F)c([N-]C(=O)c2nn[nH]n2)n1 | 3.616 |
| CCOCC(=O)c1ccc(F)c(NC(=O)C2=N[N]N=N2)n1 | CCOCC(=O)c1ccc(F)c(NC(=O)c2nn[n-]n2)n1 | 4.886 |
| [CH2]C(=O)c1ccc(F)c(C(C)(C)COCC)c1 | [CH2-]C(=O)c1ccc(F)c(C(C)(C)COCC)c1 | 2.173 |
| CCOCC1CCC[N]1 | CCOCC1CCC[N-]1 | 0.925 |
| CCOCC1CC[N]C1 | CCOCC1CC[N-]C1 | 0.744 |
| [CH2]C(=O)C1(C(O)O)CN(CC)CC1COCC | [CH2-]C(=O)C1(C(O)O)CN(CC)CC1COCC | 2.477 |
| CCOCC1CN(CC)CC1(C(C)=O)C([O])O | CCOCC1CN(CC)CC1(C(C)=O)C([O-])O | 2.733 |